Computed electron affinities of radicals (isolated molecules, 298.15 K, machine-learned potential, ±0.02 eV):

{"radical": "CC(C)N1CC[N]CC1", "anion": "CC(C)N1CC[N-]CC1", "electron_affinity_ev": 0.841}
{"radical": "C[C]1C(=O)OCC1CF", "anion": "C[C-]1C(=O)OCC1CF", "electron_affinity_ev": 1.891}
{"radical": "COOC(=O)[CH]CO", "anion": "COOC(=O)[CH-]CO", "electron_affinity_ev": 2.251}
{"radical": "COOC(=O)CC[O]", "anion": "COOC(=O)CC[O-]", "electron_affinity_ev": 2.386}
{"radical": "CCOC(=O)[C](C)N", "anion": "CCOC(=O)[C-](C)N", "electron_affinity_ev": 0.877}
{"radical": "CCOC(=O)C(C)[NH]", "anion": "CCOC(=O)C(C)[NH-]", "electron_affinity_ev": 1.181}
{"radical": "[C]#CCC(=S)OC", "anion": "[C-]#CCC(=S)OC", "electron_affinity_ev": 3.181}